## Enthalpies of homolysis, computed (gas phase, 298.15 K, ±0.03 eV)

### NC(=O)c1ccc2c[nH]c(CC(Cl)c3c[nH]c(NO)n3)c2n1

bond: radicals formed | enthalpy of homolysis (eV)
C-H: NC(=O)c1ccc2c[nH]c(CC(Cl)c3[c][nH]c(NO)n3)c2n1 + [H] (hydrogen atom) | 5.267
C-C: NC(=O)c1ccc2c[nH][c]c2n1 + [CH2]C(Cl)c1c[nH]c(NO)n1 | 5.131
C-H: NC(=O)c1ccc2[c][nH]c(CC(Cl)c3c[nH]c(NO)n3)c2n1 + [H] (hydrogen atom) | 5.126
C-H: NC(=O)c1[c]cc2c[nH]c(CC(Cl)c3c[nH]c(NO)n3)c2n1 + [H] (hydrogen atom) | 5.010
N-H: [NH]C(=O)c1ccc2c[nH]c(CC(Cl)c3c[nH]c(NO)n3)c2n1 + [H] (hydrogen atom) | 4.906
C-C: NC(=O)c1ccc2c[nH]c(C[CH]Cl)c2n1 + ONc1n[c]c[nH]1 | 4.884
C-H: NC(=O)c1c[c]c2c[nH]c(CC(Cl)c3c[nH]c(NO)n3)c2n1 + [H] (hydrogen atom) | 4.853
C-N: [NH2] (amino radical) + O=[C]c1ccc2c[nH]c(CC(Cl)c3c[nH]c(NO)n3)c2n1 | 4.538
C-C: N[C]=O + ONc1nc(C(Cl)Cc2[nH]cc3cc[c]nc23)c[nH]1 | 4.371
C-N: NC(=O)c1ccc2c[nH]c(CC(Cl)c3c[nH][c]n3)c2n1 + [NH]O | 4.016
C-H: NC(=O)c1ccc2c[nH]c(C[C](Cl)c3c[nH]c(NO)n3)c2n1 + [H] (hydrogen atom) | 3.775
N-H: NC(=O)c1ccc2c[nH]c(CC(Cl)C3=C[N]C(NO)=N3)c2n1 + [H] (hydrogen atom) | 3.722
C-H: NC(=O)c1ccc2c[nH]c([CH]C(Cl)c3c[nH]c(NO)n3)c2n1 + [H] (hydrogen atom) | 3.696
N-H: NC(=O)c1ccc2c(n1)=C(CC(Cl)c1c[nH]c(NO)n1)[N]C=2 + [H] (hydrogen atom) | 3.646
N-H: NC(=O)c1ccc2c[nH]c(CC(Cl)c3c[nH]c([N]O)n3)c2n1 + [H] (hydrogen atom) | 3.278
O-H: NC(=O)c1ccc2c[nH]c(CC(Cl)c3c[nH]c(N[O])n3)c2n1 + [H] (hydrogen atom) | 3.212
C-Cl: NC(=O)c1ccc2c[nH]c(C[CH]c3c[nH]c(NO)n3)c2n1 + [Cl] (chlorine atom) | 3.180
C-C: [CH2]c1[nH]cc2ccc(C(N)=O)nc12 + ONc1nc([CH]Cl)c[nH]1 | 2.777
N-O: [NH]c1nc(C(Cl)Cc2[nH]cc3ccc(C(N)=O)nc23)c[nH]1 + [OH] (hydroxyl radical) | 1.946

### NC(=O)c1cccc(C(F)F)c1

C-H: NC(=O)c1cc[c]c(C(F)F)c1 + [H] (hydrogen atom) | 4.921
C-H: NC(=O)c1c[c]cc(C(F)F)c1 + [H] (hydrogen atom) | 4.912
C-H: NC(=O)c1[c]c(C(F)F)ccc1 + [H] (hydrogen atom) | 4.855
C-H: NC(=O)c1[c]ccc(C(F)F)c1 + [H] (hydrogen atom) | 4.841
N-H: [NH]C(=O)c1cccc(C(F)F)c1 + [H] (hydrogen atom) | 4.810
C-F: NC(=O)c1cccc([CH]F)c1 + [F] (fluorine atom) | 4.671
C-C: NC(=O)c1c[c]ccc1 + F[CH]F | 4.592
C-C: N[C]=O + FC(F)c1c[c]ccc1 | 4.367
C-N: [NH2] (amino radical) + O=[C]c1cccc(C(F)F)c1 | 4.282
C-H: NC(=O)c1cccc([C](F)F)c1 + [H] (hydrogen atom) | 4.080